Effects of one substituent, computed (gas phase, 298.15 K, from a machine-learned potential, ±0.5 kcal/mol)

**Bond dissociation enthalpy**

substituent: molecule, product, bond dissociation enthalpy (kcal/mol)
4-nitrophenyl: COCCN(C=O)Cc1ccc([N+](=O)[O-])cc1, COCC[N]C=O + [CH2]c1ccc([N+](=O)[O-])cc1, 82.2
4-methylphenyl: COCCN(C=O)Cc1ccc(C)cc1, COCC[N]C=O + [CH2]c1ccc(C)cc1, 83.1
4-fluorophenyl: COCCN(C=O)Cc1ccc(F)cc1, COCC[N]C=O + [CH2]c1ccc(F)cc1, 83.2
acetamido: COCCN(C=O)CNC(C)=O, COCC[N]C=O + [CH2]NC(C)=O, 93.2
H: COCCN(C)C=O, COCC[N]C=O + [CH3], 93.9
chloromethyl: COCCN(C=O)CCCl, COCC[N]C=O + [CH2]CCl, 94.0
ethyl: CCCN(C=O)CCOC, [CH2]CC + COCC[N]C=O, 95.1
aminomethyl: COCCN(C=O)CCN, COCC[N]C=O + [CH2]CN, 96.6
hydroxy: COCCN(C=O)CO, COCC[N]C=O + [CH2]O, 98.8

substituent: molecule, product, bond dissociation enthalpy (kcal/mol)
tert-butyl: C#CCNCC(C)(C)C, C#C[CH2] + CC(C)(C)C[NH], 69.9
amino: C#CCNCN, C#C[CH2] + [NH]CN, 70.2
methoxycarbonyl: C#CCNCC(=O)OC, C#C[CH2] + COC(=O)C[NH], 70.4
ethyl: C#CCNCCC, C#C[CH2] + CCC[NH], 70.5
methyl: C#CCNCC, C#C[CH2] + CC[NH], 70.7
aminomethyl: C#CCNCCN, C#C[CH2] + [NH]CCN, 70.9
acetyl: C#CCNCC(C)=O, C#C[CH2] + CC(=O)C[NH], 70.9
hydroxymethyl: C#CCNCCO, C#C[CH2] + [NH]CCO, 71.0
mercapto: C#CCNCS, C#C[CH2] + [NH]CS, 71.1
methylthio: C#CCNCSC, C#C[CH2] + CSC[NH], 71.2
ethynyl: C#CCNCC#C, C#C[CH2] + C#CC[NH], 71.4
vinyl: C#CCNCC=C, C#C[CH2] + C=CC[NH], 71.6
dimethylamino: C#CCNCN(C)C, C#C[CH2] + CN(C)C[NH], 71.6
benzyl: C#CCNCCc1ccccc1, C#C[CH2] + [NH]CCc1ccccc1, 71.6
hydroxy: C#CCNCO, C#C[CH2] + [NH]CO, 71.8
phenyl: C#CCNCc1ccccc1, C#C[CH2] + [NH]Cc1ccccc1, 71.9
trifluoromethyl: C#CCNCC(F)(F)F, C#C[CH2] + [NH]CC(F)(F)F, 72.0
fluoro: C#CCNCF, C#C[CH2] + [NH]CF, 72.8
chloro: C#CCNCCl, C#C[CH2] + [NH]CCl, 73.9
acetoxy: C#CCNCOC(C)=O, C#C[CH2] + CC(=O)OC[NH], 74.0

**Hydrogenation of the C=O bond with [H][H]**

substituent: molecule, product, reaction enthalpy (kcal/mol)
cyano: N#CC(=O)CCC(=O)O, N#CC(O)CCC(=O)O, -20.4
carboxy: O=C(O)CCC(=O)C(=O)O, O=C(O)CCC(O)C(=O)O, -19.2
H: O=CCCC(=O)O, O=C(O)CCCO, -16.9
cyanomethyl: N#CCC(=O)CCC(=O)O, N#CCC(O)CCC(=O)O, -15.8
ethynyl: C#CC(=O)CCC(=O)O, C#CC(O)CCC(=O)O, -15.4
oxiranyl: O=C(O)CCC(=O)C1CO1, O=C(O)CCC(O)C1CO1, -15.3
propargyl: C#CCC(=O)CCC(=O)O, C#CCC(O)CCC(=O)O, -15.2
4-(trifluoromethyl)phenyl: O=C(O)CCC(=O)c1ccc(C(F)(F)F)cc1, O=C(O)CCC(O)c1ccc(C(F)(F)F)cc1, -13.7
dimethylphosphino: CP(C)C(=O)CCC(=O)O, CP(C)C(O)CCC(=O)O, -12.6